**Calculated conformers of CNC(=O)[C@H](N)C(=O)OC (gas phase, atoms numbered as in the SMILES, hydrogens last, machine-learned potential, ±0.1 kcal/mol)**

conformer	shape	relative energy (kcal/mol)
1	C1-N2-C3-O4 -2°; N2-C3-C5-N6 -20°; C3-C5-N6-H16 157°; C3-C5-C7-O8 89°; C5-C7-O9-C10 175°; hydrogen bond N2-H···N6 2.14 Å	0.00
2	C1-N2-C3-O4 -1°; N2-C3-C5-N6 -19°; C3-C5-N6-H16 157°; C3-C5-C7-O8 90°; C5-C7-O9-C10 174°	0.01
3	C1-N2-C3-O4 2°; N2-C3-C5-N6 175°; C3-C5-N6-H16 27°; C3-C5-C7-O8 -68°; C5-C7-O9-C10 -179°; hydrogen bond N2-H···O8 2.11 Å	0.91
4	C1-N2-C3-O4 1°; N2-C3-C5-N6 179°; C3-C5-N6-H16 -100°; C3-C5-C7-O8 103°; C5-C7-O9-C10 178°; hydrogen bond N6-H···O8 2.24 Å; hydrogen bond N6-H···O4 2.16 Å	1.16
5	C1-N2-C3-O4 -1°; N2-C3-C5-N6 -21°; C3-C5-N6-H16 162°; C3-C5-C7-O8 -112°; C5-C7-O9-C10 -178°	1.42